# Calculated bonds broken and formed (gas phase, 298.15 K, bond dissociation enthalpies in kcal/mol, ±0.6 kcal/mol)

COC(=O)C(CO)CS(C)(=O)=O + C -> COC(=O)C(C)CO + CS(C)(=O)=O: ΔH 1.3 kcal/mol
  broken: C-C in COC(=O)C(CO)CS(C)(=O)=O 86.4, C-H in C 104.7
  formed: C-C in COC(=O)C(C)CO 85.2, C-H in CS(C)(=O)=O 104.6